One bond to hydrogen stretched or pressed: calculated positions (Å) and forces (kcal/mol/Å, ±0.2); atoms in the order of the SMILES, hydrogens last

molecule,bond,relaxed length (Å),length (Å),"force on H, away from its neighbour (kcal/mol/Å)",energy above the relaxed shape (kcal/mol)
CC#CC/C(O)=C\S(C)(=O)=O,C1–H12,1.087,1.304,-91.4,12.1
CC(C)[C@@H]1C[C@H]1C#N,C1–H10,1.092,0.961,146.1,8.4
C=C[C@@H](N)N/C=C\OC(C)=O,N4–H17,1.011,0.931,106.0,3.9
O=P(O)(O)OCCCF,C6–H13,1.089,1.197,-60.8,3.7
CC#C[C@@H]1O[C@@H]1NC(C)=O,N7–H16,1.006,1.207,-115.1,14.3
C=CC/C(O)=C\C(=O)Cc1ccc(OC)cc1,O5–H23,0.965,1.061,-77.9,4.2
C/N=C/NC(C)=O,C1–H10,1.089,1.306,-90.6,12.2
S[C@@H]1N[C@H]1C1CC1,C5–H12,1.082,1.190,-62.9,3.8

CC#CC/C(O)=C\S(C)(=O)=O:

C1: at (-3.163, -1.709, -2.669); force (23.0, -6.1, -73.9)
C2: at (-2.170, -0.925, -1.940); force (-2.2, -2.8, -6.1)
C3: at (-1.332, -0.261, -1.380); force (1.6, 1.0, 1.1)
C4: at (-0.351, 0.517, -0.625); force (-0.2, 0.4, -0.4)
C5: at (-0.358, 0.149, 0.847); force (0.8, 0.3, 0.3)
O6: at (-1.405, -0.573, 1.278); force (-0.7, -0.5, 0.1)
C7: at (0.561, 0.502, 1.761); force (0.3, 0.2, 0.1)
S8: at (1.948, 1.494, 1.460); force (-0.6, 0.2, 0.0)
C9: at (3.293, 0.351, 1.393); force (0.8, -0.2, 0.0)
O10: at (2.150, 2.315, 2.616); force (0.0, 0.1, 0.0)
O11: at (1.838, 2.097, 0.160); force (0.1, -0.2, 0.0)
H12: at (-2.806, -1.838, -3.917); force (-25.3, 8.9, 87.4)
H13: at (-4.137, -1.224, -2.640); force (1.7, -0.2, -4.4)
H14: at (-3.261, -2.704, -2.239); force (1.6, -0.8, -4.2)
H15: at (0.647, 0.387, -1.036); force (-0.4, 0.0, 0.1)
H16: at (-0.567, 1.582, -0.717); force (0.0, -0.3, 0.0)
H17: at (-1.942, -0.816, 0.509); force (-0.1, 0.0, 0.1)
H18: at (0.431, 0.210, 2.793); force (0.0, 0.0, -0.2)
H19: at (3.344, -0.192, 2.333); force (-0.1, 0.2, -0.1)
H20: at (3.147, -0.325, 0.555); force (0.0, 0.0, 0.0)
H21: at (4.192, 0.948, 1.251); force (-0.4, -0.2, 0.1)

CC(C)[C@@H]1C[C@H]1C#N:

C1: at (1.468, 0.194, 1.518); force (-83.4, -90.9, 62.6)
C2: at (0.582, -0.491, 0.485); force (-2.2, -2.9, 1.7)
C3: at (1.415, -1.254, -0.537); force (0.6, 0.2, 0.4)
C4: at (-0.303, 0.519, -0.198); force (0.0, 0.3, 0.4)
C5: at (-1.585, 0.952, 0.431); force (-0.3, 0.5, -0.1)
C6: at (-1.614, 0.055, -0.790); force (0.2, 0.6, -0.8)
C7: at (-2.047, 0.613, -2.042); force (-0.1, 0.0, 0.2)
N8: at (-2.382, 1.081, -3.047); force (0.0, -0.2, 0.2)
H9: at (0.872, 0.726, 2.259); force (-1.2, -2.0, 0.8)
H10: at (2.047, 0.831, 1.091); force (87.9, 96.6, -65.4)
H11: at (2.093, -0.531, 2.037); force (-1.5, -1.7, 1.2)
H12: at (-0.070, -1.202, 1.005); force (-0.1, 0.1, -0.7)
H13: at (2.072, -0.570, -1.077); force (0.0, -0.3, -0.1)
H14: at (2.039, -2.004, -0.051); force (-0.2, 0.2, -0.2)
H15: at (0.781, -1.757, -1.267); force (0.0, 0.0, -0.2)
H16: at (0.217, 1.271, -0.779); force (0.0, 0.2, -0.2)
H17: at (-1.870, 0.491, 1.365); force (0.1, -0.1, 0.1)
H18: at (-1.912, 1.971, 0.295); force (0.1, -0.4, 0.1)
H19: at (-1.882, -0.980, -0.640); force (0.0, -0.3, 0.1)

C=C[C@@H](N)N/C=C\OC(C)=O:

C1: at (-2.718, 1.182, 2.613); force (0.5, -0.6, -0.1)
C2: at (-1.870, 0.193, 2.338); force (0.1, 0.1, 0.3)
C3: at (-1.784, -0.528, 1.023); force (-1.4, 1.7, 1.8)
N4: at (-2.589, 0.129, 0.011); force (-1.7, 52.5, 87.8)
N5: at (-0.367, -0.712, 0.713); force (0.5, -0.1, -0.7)
C6: at (-0.063, -1.536, -0.364); force (0.1, 0.0, -0.2)
C7: at (0.945, -1.350, -1.217); force (-0.4, -0.1, 0.2)
O8: at (1.720, -0.205, -1.068); force (-0.2, -0.1, 0.1)
C9: at (2.777, -0.060, -1.906); force (0.2, -0.6, -0.2)
C10: at (3.487, 1.228, -1.626); force (0.9, 0.3, -0.9)
O11: at (3.076, -0.863, -2.747); force (-0.3, 0.4, 0.3)
H12: at (-2.712, 1.655, 3.584); force (-0.2, 0.1, 0.0)
H13: at (-3.440, 1.520, 1.885); force (-0.1, 0.1, -0.2)
H14: at (-1.164, -0.148, 3.085); force (0.1, -0.1, 0.3)
H15: at (-2.191, -1.535, 1.147); force (-0.2, -0.3, -0.1)
H16: at (-2.234, 1.062, -0.161); force (-1.1, 0.2, 1.9)
H17: at (-2.534, -0.341, -0.791); force (3.8, -53.9, -91.2)
H18: at (0.145, 0.159, 0.691); force (-0.2, 0.0, 0.2)
H19: at (-0.671, -2.424, -0.469); force (0.2, 0.4, 0.1)
H20: at (1.232, -2.030, -1.999); force (0.1, 0.0, 0.0)
H21: at (3.718, 1.306, -0.567); force (0.0, 0.0, 0.2)
H22: at (4.395, 1.273, -2.217); force (-0.6, 0.0, 0.4)
H23: at (2.837, 2.061, -1.888); force (0.0, 0.0, 0.1)

O=P(O)(O)OCCCF:

O1: at (-0.932, 1.785, 0.493); force (-1.0, -0.3, -0.2)
P2: at (-1.590, 0.709, -0.242); force (-0.2, 1.7, 1.6)
O3: at (-2.666, 1.189, -1.289); force (-0.2, -0.2, -0.4)
O4: at (-2.440, -0.330, 0.567); force (-0.1, -0.4, 0.1)
O5: at (-0.596, -0.200, -1.064); force (3.1, 1.1, -0.4)
C6: at (0.808, 0.093, -1.095); force (7.0, 52.1, 12.4)
C7: at (1.572, -0.790, -0.127); force (0.0, 3.1, -0.1)
C8: at (1.219, -0.585, 1.328); force (0.2, -0.2, 0.7)
F9: at (0.013, -1.243, 1.629); force (0.1, 0.1, -0.1)
H10: at (-2.730, 2.147, -1.286); force (0.2, 0.2, 0.1)
H11: at (-1.864, -0.859, 1.133); force (0.1, 0.1, 0.0)
H12: at (1.132, -0.098, -2.116); force (0.0, 2.0, 0.2)
H13: at (0.978, 1.249, -0.833); force (-8.3, -58.7, -13.3)
H14: at (1.433, -1.840, -0.383); force (-0.3, -0.2, -0.1)
H15: at (2.635, -0.564, -0.246); force (-0.4, 0.0, -0.1)
H16: at (1.072, 0.466, 1.572); force (0.0, -0.4, -0.3)
H17: at (1.970, -1.025, 1.981); force (-0.3, 0.1, -0.1)

CC#C[C@@H]1O[C@@H]1NC(C)=O:

C1: at (3.330, -0.988, -1.169); force (0.0, 0.5, -0.1)
C2: at (1.905, -1.261, -1.022); force (1.5, 0.5, 0.0)
C3: at (0.728, -1.509, -0.927); force (-2.0, -0.3, 0.1)
C4: at (-0.678, -1.799, -0.786); force (0.3, -1.2, -0.3)
O5: at (-1.590, -0.984, -1.550); force (-0.2, -0.3, -0.1)
C6: at (-1.564, -0.832, -0.133); force (4.7, 2.1, -1.7)
N7: at (-1.037, 0.366, 0.380); force (100.2, 26.0, -25.3)
C8: at (-1.810, 1.244, 1.093); force (4.9, 2.9, -0.6)
C9: at (-1.102, 2.491, 1.556); force (0.1, 0.0, 0.0)
O10: at (-2.973, 1.017, 1.359); force (-1.2, -1.0, -0.2)
H11: at (3.856, -1.881, -1.500); force (0.2, -0.3, -0.1)
H12: at (3.494, -0.204, -1.905); force (0.0, 0.0, 0.0)
H13: at (3.763, -0.668, -0.224); force (0.0, 0.0, 0.2)
H14: at (-0.940, -2.850, -0.755); force (0.2, 0.5, 0.0)
H15: at (-2.458, -1.150, 0.383); force (0.1, 0.2, 0.6)
H16: at (0.097, 0.656, 0.086); force (-107.9, -30.0, 26.8)
H17: at (-1.760, 3.340, 1.395); force (0.0, 0.2, 0.1)
H18: at (-0.155, 2.658, 1.048); force (-0.7, 0.0, 0.2)
H19: at (-0.918, 2.405, 2.626); force (0.0, 0.2, 0.3)

C=CC/C(O)=C\C(=O)Cc1ccc(OC)cc1:

C1: at (-5.304, 1.585, 0.301); force (-0.4, 0.9, 0.2)
C2: at (-4.185, 0.869, 0.178); force (1.0, -0.3, -1.0)
C3: at (-3.391, 0.772, -1.091); force (-0.5, -0.9, -0.3)
C4: at (-2.087, 1.510, -0.972); force (-3.9, 2.2, 2.4)
O5: at (-2.170, 2.746, -0.430); force (-68.2, 11.0, 29.2)
C6: at (-0.875, 1.082, -1.372); force (1.1, -0.9, -0.8)
C7: at (-0.582, -0.208, -2.005); force (0.1, 1.1, 0.4)
O8: at (-1.407, -1.068, -2.272); force (-0.5, -0.5, -0.1)
C9: at (0.891, -0.444, -2.306); force (-0.2, -0.3, 0.1)
C10: at (1.688, -0.551, -1.031); force (0.2, 0.1, -0.2)
C11: at (2.645, 0.404, -0.682); force (0.3, 0.3, -0.1)
C12: at (3.357, 0.307, 0.502); force (0.2, 0.2, -0.2)
C13: at (3.122, -0.756, 1.372); force (-0.5, -0.3, -0.5)
O14: at (3.868, -0.770, 2.509); force (0.2, 0.0, 0.1)
C15: at (3.661, -1.852, 3.394); force (-0.2, 0.1, 0.3)
C16: at (2.169, -1.718, 1.044); force (0.1, -0.4, 0.5)
C17: at (1.463, -1.605, -0.151); force (0.1, 0.2, 0.1)
H18: at (-5.720, 2.118, -0.545); force (-0.1, -0.2, 0.1)
H19: at (-5.843, 1.635, 1.235); force (0.0, 0.0, 0.1)
H20: at (-3.791, 0.339, 1.038); force (-0.1, 0.0, 0.1)
H21: at (-3.957, 1.229, -1.909); force (0.2, -0.1, 0.2)
H22: at (-3.182, -0.258, -1.364); force (-0.1, -0.4, 0.0)
H23: at (-3.142, 2.870, -0.023); force (70.7, -12.2, -30.6)
H24: at (-0.039, 1.747, -1.202); force (0.3, 0.1, 0.0)
H25: at (1.268, 0.385, -2.906); force (0.1, 0.2, -0.1)
H26: at (0.957, -1.360, -2.891); force (0.0, 0.2, 0.0)
H27: at (2.841, 1.233, -1.351); force (-0.2, -0.4, 0.3)
H28: at (4.103, 1.042, 0.769); force (-0.1, 0.0, 0.2)
H29: at (3.886, -2.805, 2.912); force (0.1, -0.3, 0.0)
H30: at (4.343, -1.696, 4.223); force (0.1, 0.1, 0.1)
H31: at (2.635, -1.869, 3.767); force (0.1, 0.1, -0.1)
H32: at (1.969, -2.553, 1.699); force (0.0, 0.4, -0.4)
H33: at (0.722, -2.354, -0.399); force (-0.2, -0.2, -0.1)

C/N=C/NC(C)=O:

C1: at (0.935, -2.930, 0.410); force (-51.4, -55.1, -10.6)
N2: at (0.475, -1.799, -0.371); force (-0.1, -6.1, 0.4)
C3: at (0.265, -0.726, 0.266); force (-0.7, 1.0, 0.7)
N4: at (-0.170, 0.407, -0.405); force (0.5, -0.3, 1.4)
C5: at (-0.420, 1.604, 0.227); force (0.3, 0.1, 0.5)
C6: at (-0.918, 2.706, -0.670); force (-0.3, 0.0, 0.2)
O7: at (-0.267, 1.749, 1.422); force (0.0, -0.3, -1.0)
H8: at (1.901, -3.257, 0.031); force (-3.3, -4.0, -1.2)
H9: at (1.031, -2.705, 1.477); force (-3.3, -3.2, -0.5)
H10: at (0.099, -3.923, 0.262); force (58.5, 68.4, 10.7)
H11: at (0.393, -0.579, 1.337); force (-0.3, -0.1, 0.3)
H12: at (-0.301, 0.320, -1.397); force (-0.1, -0.2, -0.8)
H13: at (-1.983, 2.841, -0.490); force (0.0, -0.1, 0.0)
H14: at (-0.763, 2.498, -1.726); force (0.1, 0.1, 0.0)
H15: at (-0.413, 3.629, -0.398); force (0.0, -0.1, -0.1)

S[C@@H]1N[C@H]1C1CC1:

S1: at (0.770, -1.542, -2.767); force (0.0, 0.4, 0.2)
C2: at (0.748, -0.918, -1.102); force (-1.3, -0.2, -0.3)
N3: at (-0.269, -1.380, -0.151); force (0.4, 0.4, 0.5)
C4: at (-0.379, -0.034, -0.731); force (0.6, 1.5, -2.2)
C5: at (-0.203, 1.113, 0.202); force (9.2, 51.0, -24.7)
C6: at (-1.011, 1.147, 1.469); force (0.6, 1.5, -1.0)
C7: at (0.472, 0.902, 1.526); force (-0.1, 2.2, -1.2)
H8: at (1.377, -2.702, -2.491); force (0.1, -0.1, 0.0)
H9: at (1.715, -0.730, -0.660); force (0.8, 0.1, 0.4)
H10: at (-0.905, -2.005, -0.633); force (-0.2, 0.1, 0.0)
H11: at (-1.139, 0.098, -1.494); force (0.0, -0.1, 0.2)
H12: at (-0.010, 2.157, -0.335); force (-10.2, -55.5, 27.9)
H13: at (-1.647, 0.296, 1.658); force (-0.4, -0.4, -0.2)
H14: at (-1.390, 2.099, 1.807); force (0.0, 0.0, 0.3)
H15: at (0.786, -0.103, 1.758); force (0.3, -0.8, -0.1)
H16: at (1.104, 1.694, 1.895); force (0.1, 0.0, 0.3)